## Calculated electron affinities of radicals (isolated molecules, 298.15 K, ±0.8 kcal/mol)

radical: anion, electron affinity (kcal/mol)
- CC(=O)[C]1CC1(Nc1nncc2nnnc(C(F)(F)F)c12)P(C)C: CC(=O)[C-]1CC1(Nc1nncc2nnnc(C(F)(F)F)c12)P(C)C, 67.6
- CC(=O)C1CC1([N]c1nncc2nnnc(C(F)(F)F)c12)P(C)C: CC(=O)C1CC1([N-]c1nncc2nnnc(C(F)(F)F)c12)P(C)C, 84.4